# Calculated acidities (isolated molecules, 298.15 K, machine-learned potential, ±2 kJ/mol)

## CN(C)C1CC(CO)OC1=O

ion formed,atom,deprotonation enthalpy (kJ/mol)
CN(C)C1CC(C[O-])OC1=O,O,1511.7
CN(C)[C-]1CC(CO)OC1=O,C,1514.8

## CN(C)C1CC(Cl)C(=O)O1

ion formed,atom,deprotonation enthalpy (kJ/mol)
CN(C)C1C[C-](Cl)C(=O)O1,C,1495.8

## CN(C)C1CC(F)C(=O)O1

ion formed,atom,deprotonation enthalpy (kJ/mol)
CN(C)C1C[C-](F)C(=O)O1,C,1532.3

## CN(C)C1CC(O)OC1=O

ion formed,atom,deprotonation enthalpy (kJ/mol)
CN(C)[C-]1CC(O)OC1=O,C,1529.1

## CN(C)C1CC(S(C)(=O)=O)C(=O)O1

ion formed,atom,deprotonation enthalpy (kJ/mol)
CN(C)C1C[C-](S(C)(=O)=O)C(=O)O1,C,1425.3
[CH2-]S(=O)(=O)C1CC(N(C)C)OC1=O,C,1497.3

## CN(C)C1CCC(=O)O1

ion formed,atom,deprotonation enthalpy (kJ/mol)
CN(C)C1C[CH-]C(=O)O1,C,1536.2

## COC(=O)C1CC(Br)OC1=O

ion formed,atom,deprotonation enthalpy (kJ/mol)
COC(=O)[C-]1CC(Br)OC1=O,C,1412.7

## COC(=O)C1CC(C#N)C(=O)O1

ion formed,atom,deprotonation enthalpy (kJ/mol)
COC(=O)C1C[C-](C#N)C(=O)O1,C,1397.0
COC(=O)[C-]1CC(C#N)C(=O)O1,C,1475.5

## COC(=O)C1CC(C#N)OC1=O

ion formed,atom,deprotonation enthalpy (kJ/mol)
COC(=O)[C-]1CC(C#N)OC1=O,C,1405.0
COC(=O)C1C[C-](C#N)OC1=O,C,1493.8

## COC(=O)C1CC(C(=O)OC)C(=O)O1

ion formed,atom,deprotonation enthalpy (kJ/mol)
COC(=O)[C-]1CC(C(=O)OC)OC1=O,C,1428.4
COC(=O)[C-]1CC(C(=O)OC)C(=O)O1,C,1505.9

## COC(=O)C1CC(C(C)(C)C)OC1=O

ion formed,atom,deprotonation enthalpy (kJ/mol)
COC(=O)[C-]1CC(C(C)(C)C)OC1=O,C,1442.4

## COC(=O)C1CC(C(C)=O)C(=O)O1

ion formed,atom,deprotonation enthalpy (kJ/mol)
COC(=O)C1C[C-](C(C)=O)C(=O)O1,C,1405.9
[CH2-]C(=O)C1CC(C(=O)OC)OC1=O,C,1477.7
COC(=O)[C-]1CC(C(C)=O)C(=O)O1,C,1508.1